Conformers (computed, gas phase, atoms numbered as in the SMILES, hydrogens last, from a machine-learned potential, ±0.4 kJ/mol)

**COC[C@]1(/C=N/O)Cc2n[nH]nc21**

conformer	shape	energy above the lowest (kJ/mol)
1	C1-O2-C3-C4 179°; O2-C3-C4-C5 62°; C3-C4-C5-N6 -127°; C5-N6-O7-H20 -179°	0.00
2	C1-O2-C3-C4 -179°; O2-C3-C4-C5 -58°; C3-C4-C5-N6 -115°; C5-N6-O7-H20 180°	0.18
3	C1-O2-C3-C4 -72°; O2-C3-C4-C5 -50°; C3-C4-C5-N6 -117°; C5-N6-O7-H20 180°	1.68
4	C1-O2-C3-C4 -171°; O2-C3-C4-C5 70°; C3-C4-C5-N6 12°; C5-N6-O7-H20 179°	2.49
5	C1-O2-C3-C4 67°; O2-C3-C4-C5 46°; C3-C4-C5-N6 -123°; C5-N6-O7-H20 179°	3.54

**COC[C@]1(/C=N\O)Cc2n[nH]nc21**

conformer	shape	energy above the lowest (kJ/mol)
1	C1-O2-C3-C4 -180°; O2-C3-C4-C5 -60°; C3-C4-C5-N6 -74°; C5-N6-O7-H20 -179°	0.00
2	C1-O2-C3-C4 179°; O2-C3-C4-C5 -180°; C3-C4-C5-N6 -74°; C5-N6-O7-H20 -179°	0.46
3	C1-O2-C3-C4 -176°; O2-C3-C4-C5 61°; C3-C4-C5-N6 77°; C5-N6-O7-H20 175°	1.00
4	C1-O2-C3-C4 -71°; O2-C3-C4-C5 -51°; C3-C4-C5-N6 -72°; C5-N6-O7-H20 -180°	1.66
5	C1-O2-C3-C4 101°; O2-C3-C4-C5 179°; C3-C4-C5-N6 -73°; C5-N6-O7-H20 -179°	2.58

**N#C[C@H](Cc1ccc(N)cc1)c1ccncc1**

conformer	shape	energy above the lowest (kJ/mol)
1	C2-C3-C4-C5 -66°; C3-C4-C5-C6 85°; C7-C8-N9-H23 -26°; C2-C3-C12-C13 29°	0.00
2	C2-C3-C4-C5 175°; C3-C4-C5-C6 -80°; C7-C8-N9-H23 -157°; C2-C3-C12-C13 -147°	0.08
3	C2-C3-C4-C5 174°; C3-C4-C5-C6 98°; C7-C8-N9-H23 156°; C2-C3-C12-C13 -150°	0.09
4	C2-C3-C4-C5 -66°; C3-C4-C5-C6 -93°; C7-C8-N9-H23 -26°; C2-C3-C12-C13 -154°	0.20
5	C2-C3-C4-C5 62°; C3-C4-C5-C6 -91°; C7-C8-N9-H23 27°; C2-C3-C12-C13 -154°	3.34